**Geometry (computed, isolated molecules, Å, at the energy minimum)**

CC(=O)NCC(=O)[C@@H]1N[C@]2(S(C)(=O)=O)CCCC[C@@H]2S1, C12H20N2O4S2:

40
C12H20N2O4S2
C 0.5599 2.7993 -3.7899
C 0.1725 1.3478 -3.8690
O 0.9366 0.4725 -4.2351
N -1.0943 1.0538 -3.4530
C -1.5314 -0.3130 -3.3385
C -1.1031 -1.0189 -2.0619
O -1.5221 -2.1223 -1.7978
C -0.1606 -0.2890 -1.1235
N 0.2677 -1.1729 -0.0763
C 0.3764 -0.5130 1.2034
S 1.9937 0.3387 1.2318
C 3.1756 -0.9356 0.9061
O 2.0334 1.2466 0.1196
O 2.2130 0.8455 2.5584
C 0.3006 -1.5303 2.3526
C -0.1816 -0.8928 3.6508
C -1.6139 -0.3560 3.5064
C -1.9405 -0.0012 2.0521
C -0.7267 0.5770 1.3341
S -1.1247 1.0999 -0.3565
H 1.2760 3.0149 -4.5760
H -0.2974 3.4639 -3.8730
H 1.0400 2.9696 -2.8259
H -1.6655 1.7875 -3.0753
H -1.1135 -0.8856 -4.1661
H -2.6161 -0.3663 -3.3990
H 0.6779 0.1514 -1.6557
H -0.3781 -1.9562 -0.0323
H 4.1095 -0.3994 0.7530
H 3.2598 -1.6010 1.7587
H 2.8813 -1.4642 0.0051
H -0.3960 -2.3154 2.0452
H 1.2652 -2.0151 2.4942
H 0.5026 -0.0886 3.9141
H -0.1314 -1.6279 4.4533
H -1.7378 0.5235 4.1386
H -2.3335 -1.0973 3.8549
H -2.7646 0.7092 2.0006
H -2.2666 -0.8868 1.5007
H -0.3424 1.4474 1.8711

Rotational constants (GHz): 0.479, 0.222, 0.190

CC(=O)NCC(=O)[C@@H]1N[C@]2(S(C)(=O)=O)CCCC[C@H]2S1, C12H20N2O4S2:

40
C12H20N2O4S2
C 2.3712 -6.1683 -0.8399
C 2.6216 -4.8791 -0.0996
O 3.5916 -4.7106 0.6187
N 1.6884 -3.9087 -0.2711
C 1.7797 -2.6761 0.4545
C 0.5445 -1.8491 0.2260
O -0.4204 -2.2763 -0.3736
C 0.5704 -0.4414 0.7793
N -0.7803 0.0920 0.8545
C -0.8434 1.4287 0.2916
S -0.3045 2.5325 1.6691
C -1.6722 2.4530 2.7897
O -0.1892 3.8844 1.1983
O 0.8081 1.9266 2.3400
C -2.2373 1.8173 -0.2007
C -2.2256 3.1497 -0.9603
C -1.1892 3.1829 -2.0871
C 0.2169 2.7716 -1.6319
C 0.0807 1.4302 -0.9344
S 1.5831 0.5803 -0.4063
H 2.0653 -6.9260 -0.1209
H 3.3030 -6.4938 -1.2932
H 1.6038 -6.0745 -1.6048
H 0.8441 -4.0731 -0.7916
H 1.8763 -2.8547 1.5307
H 2.6619 -2.1013 0.1634
H 1.0838 -0.3908 1.7362
H -1.3737 -0.5225 0.3013
H -1.9207 1.4111 2.9695
H -2.5131 3.0171 2.4001
H -1.2944 2.9169 3.6980
H -2.9594 1.8339 0.6140
H -2.5498 1.0154 -0.8776
H -2.0268 3.9632 -0.2651
H -3.2192 3.3153 -1.3783
H -1.5067 2.5020 -2.8824
H -1.1588 4.1822 -2.5207
H 0.6486 3.5134 -0.9644
H 0.8700 2.6713 -2.4989
H -0.4282 0.7554 -1.6320

Rotational constants (GHz): 0.651, 0.142, 0.135

CC(=O)NCC(=O)N[C@@H]1CCCS1, C8H14N2O2S:

27
C8H14N2O2S
C 1.2480 -0.5921 -3.1759
C 1.6248 -0.4104 -1.7296
O 1.7818 0.6990 -1.2368
N 1.7942 -1.5449 -1.0091
C 2.1538 -1.5036 0.3961
C 0.9281 -1.2763 1.2741
O 0.3799 -2.1926 1.8677
N 0.5031 0.0049 1.3028
C -0.7325 0.3658 1.9711
C -1.9625 0.0569 1.1206
C -2.0749 1.1956 0.1170
C -1.9970 2.4790 0.9348
S -0.7792 2.1600 2.2586
H 1.0931 -1.6329 -3.4498
H 0.3410 -0.0254 -3.3721
H 2.0412 -0.1741 -3.7916
H 1.5581 -2.4275 -1.4226
H 2.5909 -2.4566 0.6762
H 2.8809 -0.7053 0.5339
H 0.9495 0.6706 0.6866
H -0.7630 -0.1590 2.9221
H -2.8435 0.0388 1.7645
H -1.8541 -0.9236 0.6584
H -3.0011 1.1524 -0.4553
H -1.2392 1.1550 -0.5846
H -2.9571 2.7128 1.3916
H -1.6644 3.3334 0.3513

Rotational constants (GHz): 1.012, 0.471, 0.389